Electron affinities of radicals (computed, gas phase, 298.15 K, machine-learned potential, ±1.8 kJ/mol):

radical: anion; electron affinity (kJ/mol)
- [NH]C(=O)CPO: [NH-]C(=O)CPO; 341
- NC(=O)[CH]PO: NC(=O)[CH-]PO; 216
- NC(=O)CP[O]: NC(=O)CP[O-]; 243
- [O]C(=O)c1nnon1: O=C([O-])c1nnon1; 429